Calculated conformers (gas phase, atoms numbered as in the SMILES, hydrogens last, from a machine-learned potential, ±0.4 kJ/mol):

CC(C)(N)c1nc(C(=O)N(C#N)[C@@H]2NCC[C@H]3O[C@]32CN)ns1

| conformer | shape | energy above the lowest (kJ/mol) |
| --- | --- | --- |
| 1 | C1-C2-N4-H30 159°; C1-C2-C5-N6 -74°; N6-C7-C8-O9 44°; C7-C8-N10-C11 13°; C8-N10-C13-N14 -87° | 0.00 |
| 2 | C1-C2-N4-H30 -66°; C1-C2-C5-N6 77°; N6-C7-C8-O9 45°; C7-C8-N10-C11 20°; C8-N10-C13-N14 -111° | 0.45 |
| 3 | C1-C2-N4-H30 -59°; C1-C2-C5-N6 165°; N6-C7-C8-O9 -74°; C7-C8-N10-C11 -11°; C8-N10-C13-N14 88° | 7.92 |
| 4 | C1-C2-N4-H30 -63°; C1-C2-C5-N6 77°; N6-C7-C8-O9 133°; C7-C8-N10-C11 -17°; C8-N10-C13-N14 89° | 10.31 |
| 5 | C1-C2-N4-H30 175°; C1-C2-C5-N6 -173°; N6-C7-C8-O9 -43°; C7-C8-N10-C11 -178°; C8-N10-C13-N14 -57° | 10.76 |

CCc1cc([Si](C)(C)C)cn1CCO

| conformer | shape | energy above the lowest (kJ/mol) |
| --- | --- | --- |
| 1 | C1-C2-C3-C4 -4°; C4-C5-Si6-C7 -5°; C10-N11-C12-C13 88°; N11-C12-C13-O14 -61°; C12-C13-O14-H35 59° | 0.00 |
| 2 | C1-C2-C3-C4 69°; C4-C5-Si6-C7 -27°; C10-N11-C12-C13 -96°; N11-C12-C13-O14 60°; C12-C13-O14-H35 -55° | 3.84 |
| 3 | C1-C2-C3-C4 4°; C4-C5-Si6-C7 55°; C10-N11-C12-C13 -88°; N11-C12-C13-O14 -178°; C12-C13-O14-H35 -73° | 7.45 |
| 4 | C1-C2-C3-C4 1°; C4-C5-Si6-C7 46°; C10-N11-C12-C13 -87°; N11-C12-C13-O14 70°; C12-C13-O14-H35 -163° | 7.47 |
| 5 | C1-C2-C3-C4 -2°; C4-C5-Si6-C7 103°; C10-N11-C12-C13 87°; N11-C12-C13-O14 179°; C12-C13-O14-H35 179° | 8.01 |